Isomers (calculated, gas phase, 298.15 K):

C4H6ClNO3 (±0.8 kJ/mol):

isomer,ΔH relative to the lowest isomer listed (kJ/mol)
O=[N+]([O-])[C@@H]1C[C@@H](Cl)CO1,0.0
O=[N+]([O-])[C@@H]1C[C@H](Cl)CO1,3.6

C17H26N4O2S (±1.4 kJ/mol):

isomer,ΔH relative to the lowest isomer listed (kJ/mol)
C#C[C@@H]1CC[C@H]2CC[C@@H](S(N)(=O)=O)C[C@@H]2[C@@H]1CCCc1ncn[nH]1,15.2
C#C[C@@H]1CC[C@H]2CC[C@@H](S(N)(=O)=O)C[C@H]2[C@@H]1CCCc1ncn[nH]1,11.8
C#C[C@@H]1CC[C@@H]2CC[C@H](S(N)(=O)=O)C[C@@H]2[C@@H]1CCCc1ncn[nH]1,20.5
C#C[C@@H]1CC[C@@H]2CC[C@@H](S(N)(=O)=O)C[C@H]2[C@@H]1CCCc1ncn[nH]1,0.0

C15H19N (±1.1 kJ/mol):

isomer,ΔH relative to the lowest isomer listed (kJ/mol)
C(=C\[C@@H]1CCC[C@@H]2CC[C@H]21)/c1cccnc1,12.0
C(=C/[C@@H]1CCC[C@H]2CC[C@H]21)/c1cccnc1,0.0
C(=C/[C@@H]1CCC[C@H]2CC[C@@H]21)/c1cccnc1,23.9
C(=C/[C@@H]1CCC[C@@H]2CC[C@@H]21)/c1cccnc1,1.8

C5H10N2S2 (±1.7 kJ/mol):

isomer,ΔH relative to the lowest isomer listed (kJ/mol)
N#CCCSSCCN,0.0
CN(C)CSSCC#N,49.3

C11H13ClN4O2S (±1.2 kJ/mol):

isomer,ΔH relative to the lowest isomer listed (kJ/mol)
C#C[C@@]1(N(C)c2cnns2)CC[C@H]([N+](=O)[O-])[C@H](Cl)C1,10.6
C#C[C@@]1(N(C)c2cnns2)CC[C@@H]([N+](=O)[O-])[C@@H](Cl)C1,15.8
C#C[C@@]1(N(C)c2cnns2)CC[C@@H]([N+](=O)[O-])[C@H](Cl)C1,2.6
C#C[C@@]1(N(C)c2cnns2)CC[C@H]([N+](=O)[O-])[C@@H](Cl)C1,0.0

C7H14O (±1.5 kJ/mol):

isomer,ΔH relative to the lowest isomer listed (kJ/mol)
COC[C@@H](C)C1CC1,152.3
CCC[C@@H](C)C(C)=O,6.1
CO[C@@H](C)CC1CC1,147.4
CCCC(=O)C(C)C,5.7
CC(C)C[C@@H](C)C=O,29.4
C=CC[C@@H](O)C(C)C,72.1
CC(=O)CCC(C)C,4.3
C[C@@H](CO)CC1CC1,115.9
C=CC[C@@H](O)CCC,75.0
CCC(=O)C(C)(C)C,0.0
CCC[C@@H](O)C1CC1,102.4
C[C@@H](CCO)C1CC1,114.5

C11H19NO (±1 kJ/mol):

isomer,ΔH relative to the lowest isomer listed (kJ/mol)
CC(=O)N[C@@H]1CC[C@@H]2CCCC[C@@H]21,3.9
CC(=O)N[C@@H]1CC[C@@H]2CCCC[C@H]21,0.0
CC(=O)N[C@@H]1CC[C@H]2CCCC[C@@H]21,3.0
CC(=O)N[C@@H]1CC[C@H]2CCCC[C@H]21,0.8

C9H15NO3 (±1 kJ/mol):

isomer,ΔH relative to the lowest isomer listed (kJ/mol)
CC(=O)N[C@@H]1C[C@H](CO)CCC1=O,0.0
CC(=O)N[C@@H]1C[C@@H](CO)CCC1=O,1.8